# Calculated conformers (gas phase, atoms numbered as in the SMILES, hydrogens last, machine-learned potential, ±0.1 kcal/mol)

## COc1ccc([C@H]2C(=O)NC(=O)[C@H]2O)cc1

| conformer | shape | relative energy (kcal/mol) |
| --- | --- | --- |
| 1 | C1-O2-C3-C4 -180°; C5-C6-C7-C8 -70°; C11-C13-O14-H25 -32° | 0.00 |
| 2 | C1-O2-C3-C4 -1°; C5-C6-C7-C8 -75°; C11-C13-O14-H25 -31° | 0.14 |
| 3 | C1-O2-C3-C4 -179°; C5-C6-C7-C8 126°; C11-C13-O14-H25 -30° | 0.23 |
| 4 | C1-O2-C3-C4 1°; C5-C6-C7-C8 -42°; C11-C13-O14-H25 -57° | 0.92 |
| 5 | C1-O2-C3-C4 1°; C5-C6-C7-C8 135°; C11-C13-O14-H25 -58° | 0.93 |

## COc1ccc([C@H]2C(=O)NC(=O)[C@H]2SC)cc1

| conformer | shape | relative energy (kcal/mol) |
| --- | --- | --- |
| 1 | C1-O2-C3-C4 179°; C5-C6-C7-C8 153°; C11-C13-S14-C15 -66° | 0.00 |
| 2 | C1-O2-C3-C4 1°; C5-C6-C7-C8 150°; C11-C13-S14-C15 -64° | 0.19 |
| 3 | C1-O2-C3-C4 0°; C5-C6-C7-C8 120°; C11-C13-S14-C15 -75° | 1.03 |
| 4 | C1-O2-C3-C4 -179°; C5-C6-C7-C8 125°; C11-C13-S14-C15 -75° | 1.05 |
| 5 | C1-O2-C3-C4 179°; C5-C6-C7-C8 -22°; C11-C13-S14-C15 49° | 1.38 |

## COc1ccc([C@H]2C(=O)NC(=O)[C@@H]2SC)cc1

| conformer | shape | relative energy (kcal/mol) |
| --- | --- | --- |
| 1 | C1-O2-C3-C4 -180°; C5-C6-C7-C8 -49°; C11-C13-S14-C15 69° | 0.00 |
| 2 | C1-O2-C3-C4 180°; C5-C6-C7-C8 154°; C11-C13-S14-C15 71° | 0.10 |
| 3 | C1-O2-C3-C4 180°; C5-C6-C7-C8 -24°; C11-C13-S14-C15 70° | 0.20 |
| 4 | C1-O2-C3-C4 -180°; C5-C6-C7-C8 -35°; C11-C13-S14-C15 -51° | 0.91 |
| 5 | C1-O2-C3-C4 -180°; C5-C6-C7-C8 157°; C11-C13-S14-C15 -51° | 0.94 |

## COc1ccc([C@H]2CC(=O)NC2=O)cc1

| conformer | shape | relative energy (kcal/mol) |
| --- | --- | --- |
| 1 | C1-O2-C3-C4 -180°; C5-C6-C7-C8 -54° | 0.00 |
| 2 | C1-O2-C3-C4 -180°; C5-C6-C7-C8 -61° | 0.08 |
| 3 | C1-O2-C3-C4 -1°; C5-C6-C7-C8 -59° | 0.20 |
| 4 | C1-O2-C3-C4 1°; C5-C6-C7-C8 -167° | 0.89 |
| 5 | C1-O2-C3-C4 0°; C5-C6-C7-C8 58° | 0.95 |

## CP(C)[C@H]1C(=O)NC(=O)[C@H]1c1cccs1

| conformer | shape | relative energy (kcal/mol) |
| --- | --- | --- |
| 1 | C1-P2-C4-C5 -39°; C8-C10-C11-C12 19° | 0.00 |
| 2 | C1-P2-C4-C5 164°; C8-C10-C11-C12 39° | 0.23 |
| 3 | C1-P2-C4-C5 64°; C8-C10-C11-C12 -158° | 1.46 |
| 4 | C1-P2-C4-C5 -69°; C8-C10-C11-C12 20° | 4.47 |
| 5 | C1-P2-C4-C5 -71°; C8-C10-C11-C12 -135° | 5.28 |

## CP(C)[C@H]1C(=O)NC(=O)[C@H]1c1ccncc1

| conformer | shape | relative energy (kcal/mol) |
| --- | --- | --- |
| 1 | C1-P2-C4-C5 163°; C8-C10-C11-C12 -143° | 0.00 |
| 2 | C1-P2-C4-C5 76°; C8-C10-C11-C12 -111° | 0.79 |
| 3 | C1-P2-C4-C5 -39°; C8-C10-C11-C12 -159° | 0.81 |
| 4 | C1-P2-C4-C5 -69°; C8-C10-C11-C12 20° | 4.65 |
| 5 | C1-P2-C4-C5 -72°; C8-C10-C11-C12 -131° | 5.26 |